# Reaction thermochemistry, calculated (gas phase, 298.15 K, ±3 kJ/mol)

reaction: ΔH (kJ/mol)
NC1CCC(=O)C(N)C1 + CN (methylamine) → CN=C1CCC(N)CC1N + O (water): 0
NC1CCC(=O)C(N)C1 + ClCl (chlorine) → NC1CC(N)C(=O)C(Cl)C1 + Cl (hydrogen chloride): -117
NC1CCC(=O)C(N)C1 + NO (hydroxylamine) → NC1CCC(=NO)C(N)C1 + O (water): -43
NC1CCC(=O)C(N)C1 + CO (methanol) → COC1(O)CCC(N)CC1N: -54
NC1CCC(=O)C(N)C1 + [H][H] (hydrogen) → NC1CCC(O)C(N)C1: -70
NC1CCC(=O)C(N)C1 + C#N (hydrogen cyanide) → N#CC1(O)CCC(N)CC1N: -66
NC1CCC(=O)C(N)C1 + ClCl (chlorine) → NC1CCC(=O)C(N)C1Cl + Cl (hydrogen chloride): -131
NC1CCC(=O)C(N)C1 + O (water) → NC1CCC(O)(O)C(N)C1: -43
CC(C)CC(CN)CO → C=C(CN)CC(C)C + O (water): 35
CC(C)CC(CN)CO + C (methane) → CC(C)CCCN + CCO (ethanol): 27
CC(C)CC(CN)CO + ClCl (chlorine) → CC(C)CC(CN)C(O)Cl + Cl (hydrogen chloride): -139
CC(C)CC(CN)CO + C (methane) → CC(C)CC(C)CN + CO (methanol): 34
CC(C)CC(CN)CO + ClCl (chlorine) → CC(C)(Cl)CC(CN)CO + Cl (hydrogen chloride): -129
CC(C)CC(CN)CO → CC(C)CC(C=O)CN + [H][H] (hydrogen): 79
CSCC(C)(C)C1CC1 + ClCl (chlorine) → CSCC(C)(C)C1(Cl)CC1 + Cl (hydrogen chloride): -126
CSCC(C)(C)C1CC1 + ClCl (chlorine) → CSCC(C)(C)C1CC1Cl + Cl (hydrogen chloride): -122
CSCC(C)(C)C1CC1 + [H][H] (hydrogen) → CSCC(C)(C)C(C)C: -150
CSCC(C)(C)C1CC1 + OO (hydrogen peroxide) → CS(=O)CC(C)(C)C1CC1 + O (water): -221
CSCC(C)(C)C1CC1 + C (methane) → CC (ethane) + CSCC(C)C1CC1: 14
CSCC(C)(C)C1CC1 + [H][H] (hydrogen) → CCCC(C)(C)CSC: -151
C=CCC(C)(C)C=O + O (water) → CC(C)(C=O)CCCO: -39
C=CCC(C)(C)C=O + O (water) → CC(O)CC(C)(C)C=O: -55
C=CCC(C)(C)C=O + O (water) → C=CCC(C)(C)C(O)O: -27
C=CCC(C)(C)C=O + C (methane) → C=CCC(C)C + CC=O (acetaldehyde): 18
C=CCC(C)(C)C=O + ClCl (chlorine) → C=CC(Cl)C(C)(C)C=O + Cl (hydrogen chloride): -122
C=CCC(C)(C)C=O + CN (methylamine) → C=CCC(C)(C)C=NC + O (water): -20
C=CCC(C)(C)C=O + ClCl (chlorine) → C=CCC(C)(C=O)CCl + Cl (hydrogen chloride): -116
C=CCC(C)(C)C=O + [H][H] (hydrogen) → CCCC(C)(C)C=O: -125
CCC1CN1CCl + ClCl (chlorine) → CC(Cl)C1CN1CCl + Cl (hydrogen chloride): -130
CCC1CN1CCl + O (water) → CCC1CN1CO + Cl (hydrogen chloride): 19
CCC1CN1CCl + ClCl (chlorine) → CCC1CN1C(Cl)Cl + Cl (hydrogen chloride): -114
CCC1CN1CCl + C (methane) → CC (ethane) + CC1CN1CCl: 13
CC(=O)NCP(C)(C)=O + C (methane) → CC (ethane) + CP(C)(=O)CNC=O: 38
CC(=O)NCP(C)(C)=O + ClCl (chlorine) → CC(=O)NCP(C)(=O)CCl + Cl (hydrogen chloride): -101
CC(=O)NCP(C)(C)=O + ClCl (chlorine) → CC(=O)NC(Cl)P(C)(C)=O + Cl (hydrogen chloride): -121
CC(=O)NCP(C)(C)=O + O (water) → CC(=O)O (acetic acid) + CP(C)(=O)CN: 28